Bonds broken and formed (calculated, gas phase, 298.15 K, bond dissociation enthalpies in kJ/mol, ±1.8 kJ/mol)

CO[SiH2]C1CCC1 + hydrogen ([H][H]) -> CO[SiH3] + cyclobutane (C1CCC1): ΔH -2 kJ/mol
  broken: Si-C in CO[SiH2]C1CCC1 369, H-H in hydrogen ([H][H]) 435
  formed: Si-H in CO[SiH3] 388, C-H in cyclobutane (C1CCC1) 418